**Snake of single atoms of Al, Cl and H, Al4H4Cl4, calculated**

Start (Å):
Cl 0.00 0.01 -0.12
H 0.79 1.14 -0.03
Al 1.90 1.91 0.06
Cl 3.01 1.10 -0.17
H 3.82 -0.15 -0.05
Al 4.50 -1.39 -0.05
Cl 5.85 -1.94 0.05
H 6.80 -0.97 -0.00
Al 7.70 0.47 0.05
Cl 8.34 1.66 -0.01
H 9.59 1.77 0.00
Al 10.64 0.62 0.01

Relaxed: Al4H3Cl3 and HCl (hydrogen chloride)
Energy released: 5559 kJ/mol, ±2%

Relaxed positions (Å):
Cl 0.96 0.02 -1.32
H 1.28 0.34 -2.52
Al 4.75 0.54 -1.52
Cl 4.10 -0.91 0.48
H 5.74 -1.12 3.16
Al 5.80 -0.45 1.75
Cl 7.64 -1.15 0.67
H 5.94 1.19 1.76
Al 6.48 2.47 0.54
Cl 4.32 2.49 -0.34
H 8.58 0.26 -1.94
Al 7.36 0.52 -0.98

Heated to 2200 K, 1.5 ps at each temperature: AlH2Cl, HCl, 2 AlCl and AlH

**Spiral of single atoms of F and Li, Li14F14**

Start (Å):
Li (-1.89, -0.01, 0.15); F (-1.45, -1.97, -0.06); Li (0.14, -2.82, -0.01); F (2.00, -2.45, 0.01); Li (3.42, -1.13, -0.02); F (3.79, 0.74, 0.06); Li (3.26, 2.65, 0.07); F (1.84, 4.02, 0.03); Li (0.05, 4.68, -0.01); F (-1.91, 4.39, 0.03); Li (-3.50, 3.63, -0.01); F (-4.81, 2.12, -0.07); Li (-5.43, 0.38, -0.05); F (-5.50, -1.49, -0.00); Li (-4.92, -3.35, -0.01); F (-3.80, -4.76, -0.00); Li (-2.00, -5.90, -0.09); F (-0.41, -6.24, 0.01); Li (1.63, -6.42, -0.05); F (3.47, -5.85, -0.06); Li (4.99, -4.70, -0.05); F (6.27, -3.27, 0.01); Li (7.16, -1.54, 0.05); F (7.21, 0.36, -0.04); Li (7.23, 2.21, -0.01); F (6.63, 4.05, -0.01); Li (5.50, 5.57, -0.02); F (4.19, 7.12, -0.13)

Relaxed: Li14F14
Energy released: 250 kcal/mol, ±2%

Heated to 2200 K, 1.5 ps at each temperature: Li9F9 and Li5F5

**Stick-man of single atoms of Be and O, Be9O10**

Start (Å):
O (1.73, 0.04, 0.01); Be (0.84, 1.51, 0.07); O (-0.89, 1.54, 0.06); Be (-1.72, 0.07, -0.11); O (-0.85, -1.67, 0.05); Be (0.77, -1.49, 0.01); O (-0.02, -3.68, -0.10); Be (-0.00, -5.37, 0.07); O (-0.05, -7.05, -0.02); Be (-4.25, -0.01, 0.01); O (-2.77, -1.19, -0.12); Be (2.68, -1.68, 0.12); O (4.05, -0.79, 0.06); Be (-2.93, -11.81, -0.05); O (-2.17, -10.56, 0.02); Be (-1.19, -9.14, 0.02); O (1.39, -9.16, -0.04); Be (2.00, -10.52, 0.02); O (2.95, -11.75, -0.08)

Relaxed: Be9O10
Energy released: 35.4 eV, ±2%

**Wheel of single atoms of Be and O, Be22O5**

Start (Å):
Be (5.17, -0.02, -0.09); Be (4.71, 1.74, -0.06); Be (3.72, 3.17, -0.04); Be (2.64, 4.45, -0.04); Be (0.84, 4.86, 0.12); Be (-0.88, 4.93, -0.08); Be (-2.53, 4.40, -0.01); Be (-3.86, 3.32, -0.04); Be (-4.74, 1.65, 0.03); Be (-5.06, -0.08, -0.04); Be (-4.70, -1.58, -0.08); Be (-3.99, -3.23, 0.01); Be (-2.50, -4.58, -0.03); Be (-0.91, -4.97, 0.02); Be (0.95, -4.99, 0.01); Be (2.64, -4.48, -0.03); Be (3.99, -3.22, 0.05); Be (4.72, -1.72, 0.11); O (-3.50, -0.05, -0.18); O (-1.66, -0.01, -0.04); O (0.03, -0.01, -0.02); O (1.72, 0.09, 0.02); O (3.43, -0.07, 0.03); Be (-0.07, -3.43, 0.12); Be (0.00, -1.76, -0.04); Be (0.03, 1.64, -0.04); Be (-0.03, 3.48, -0.05)

Relaxed: Be22O5
Energy released: 4401 kJ/mol, ±2%